## Conformers of C=C(C(F)(F)F)[C@]1(N)CCC[C@H](/C=N\O)N1 (computed, isolated molecules, atoms numbered as in the SMILES, hydrogens last, machine-learned potential, ±0.1 kcal/mol)

conformer,shape,energy above the lowest (kcal/mol)
1,C1-C2-C3-F4 14°; C1-C2-C7-N8 -97°; C2-C7-N8-H19 55°; C11-C12-C13-N14 77°; C13-N14-O15-H29 178°; C2 on C7 equatorial; N8 on C7 axial; C13 on C12 equatorial,0.00
2,C1-C2-C3-F4 14°; C1-C2-C7-N8 -99°; C2-C7-N8-H19 55°; C11-C12-C13-N14 -71°; C13-N14-O15-H29 -179°; C2 on C7 equatorial; N8 on C7 axial; C13 on C12 equatorial; hydrogen bond N16-H···O15 2.12 Å,0.35
3,C1-C2-C3-F4 -142°; C1-C2-C7-N8 103°; C2-C7-N8-H19 56°; C11-C12-C13-N14 83°; C13-N14-O15-H29 178°; C2 on C7 equatorial; N8 on C7 axial; C13 on C12 equatorial,0.98
4,C1-C2-C3-F4 -137°; C1-C2-C7-N8 104°; C2-C7-N8-H19 -59°; C11-C12-C13-N14 76°; C13-N14-O15-H29 177°; C2 on C7 equatorial; N8 on C7 axial; C13 on C12 equatorial,1.08
5,C1-C2-C3-F4 146°; C1-C2-C7-N8 -115°; C2-C7-N8-H19 -62°; C11-C12-C13-N14 84°; C13-N14-O15-H29 178°; C2 on C7 equatorial; N8 on C7 axial; C13 on C12 equatorial,1.44